## Acidities of N#CCC(=O)C(=O)O, calculated (gas phase, 298.15 K, machine-learned potential, ±0.5 kcal/mol)

ion formed: atom | deprotonation enthalpy (kcal/mol)
- N#C[CH-]C(=O)C(=O)O: C | 315.0
- N#CCC(=O)C(=O)[O-]: O | 322.8